**Geometry (computed, gas phase, Å, at the energy minimum)**

34
C14H16O4
C 0.689 4.508 -0.098
C -0.452 -3.486 -0.922
C -2.073 -2.816 -2.576
H 1.987 -3.069 -0.028
C 1.666 -2.165 -0.542
H 1.197 -0.110 -0.016
O 0.479 -2.484 2.055
H -1.328 1.880 3.252
C 1.541 -1.023 0.468
C -1.260 -1.743 -2.927
O 1.338 1.125 2.321
O 0.025 2.229 -0.293
H -1.259 3.969 1.876
H 2.505 -0.804 0.927
H -0.143 -4.156 -0.131
C 0.077 3.227 0.395
C -0.456 3.231 1.813
C -0.950 1.860 2.229
H -1.569 -1.061 -3.707
C -1.666 -3.686 -1.572
C 0.175 0.863 2.177
H -3.015 -2.972 -3.082
H 2.443 -1.895 -1.258
H -2.294 -4.520 -1.291
C -0.049 -1.545 -2.276
H -1.752 1.510 1.584
H 0.341 3.577 2.473
H 0.577 -0.705 -2.550
C 0.597 -1.399 1.580
O -0.290 -0.399 2.002
H 0.906 4.435 -1.159
H 1.614 4.689 0.452
H 0.027 5.351 0.096
C 0.371 -2.416 -1.269
SMILES: CC(=O)CCC(=O)OC(=O)CCc1ccccc1

22
C11H8N2O
C 0.688 -2.850 2.760
C 0.303 -2.010 1.662
N 2.430 1.887 -1.973
C -0.974 -1.444 1.635
C 1.201 -1.765 0.624
C 0.319 2.603 -0.607
N 0.998 -3.529 3.645
C -0.873 0.513 -1.611
H -2.331 -0.199 0.545
H 0.183 3.681 -0.625
C 0.821 -0.957 -0.439
H 2.186 -2.208 0.652
H -0.150 0.452 -2.424
C -0.964 1.947 -1.132
C -1.342 -0.638 0.569
H 0.448 2.290 0.431
O -2.001 2.560 -1.090
H 1.521 -0.763 -1.241
H -1.856 0.238 -1.987
C 1.511 2.223 -1.357
C -0.451 -0.390 -0.478
H -1.665 -1.640 2.442
SMILES: N#CCC(=O)Cc1ccc(C#N)cc1

38
C13H23NO
H -1.564 -2.221 -1.870
H -3.881 0.644 0.288
C -1.462 -1.236 -1.409
H -2.108 1.944 1.161
H 3.705 0.986 -0.203
H 1.388 -2.514 1.555
H -3.062 -1.596 -0.013
O 0.862 -0.604 2.108
H -1.244 -0.543 -2.225
H -3.576 -0.991 -1.559
C 1.998 1.812 -1.209
H 2.184 -0.785 0.566
H 0.518 -1.874 -0.946
C 0.398 0.099 -0.205
H -1.673 0.307 1.557
C -2.811 -0.872 -0.789
C 1.432 -0.064 0.929
H 0.173 -2.357 2.835
C -2.921 0.542 -0.225
C 1.217 0.517 -1.439
H 2.591 2.037 -2.097
H -1.511 -1.660 1.297
C 2.140 1.232 1.247
C 0.502 -1.953 1.879
C -0.263 -1.285 -0.449
H 1.920 -0.286 -1.675
H -0.794 -3.094 0.600
C -0.602 -2.044 0.843
H 3.390 2.661 0.209
C 2.907 1.703 0.013
N -0.519 1.207 0.077
H -0.671 1.735 -0.771
H -2.942 1.256 -1.056
C -1.806 0.990 0.721
H 0.556 0.622 -2.302
H 2.820 1.067 2.083
H 1.307 2.645 -1.070
H 1.400 1.973 1.546
SMILES: C1CC[C@@H]2CCO[C@@H]3CCCC[C@@]23NC1

38
C13H23NO
H -0.976 2.587 1.610
H -1.823 -1.200 1.449
H 1.937 2.741 -1.961
C -1.227 -1.441 -1.940
H -0.851 -2.476 2.136
C 0.269 1.145 0.621
H 2.231 -0.413 -0.432
H 0.623 -0.621 3.148
H -2.047 -0.159 -0.423
C -0.461 -0.560 3.016
H -0.045 -2.455 -3.439
H 0.840 3.192 0.278
H 1.149 1.001 1.264
C -0.894 0.907 2.924
O 1.507 0.776 -1.940
H -1.891 1.016 3.357
C -0.925 1.499 1.514
H -1.305 -2.332 -1.315
C -1.153 -0.207 -1.045
C 0.004 -1.551 -2.830
H 1.289 -2.460 -1.362
H -1.157 0.688 -1.670
C 1.344 -0.343 -1.085
H -1.850 1.212 1.013
H 2.673 1.843 -0.621
N 0.111 -1.373 0.691
H 0.039 -0.700 -3.513
C -0.820 -1.434 1.813
H -0.228 1.507 3.548
C 1.271 -1.565 -1.983
C 0.595 2.308 -0.316
C 0.107 -0.186 -0.168
H 1.049 -1.514 1.050
H -0.895 -0.998 3.917
C 1.759 1.965 -1.219
H -2.131 -1.388 -2.550
H 2.160 -1.571 -2.615
H -0.277 2.560 -0.923
SMILES: C1CC[C@@H]2CCO[C@@H]3CCCC[C@]23NC1

38
C13H23NO
H -1.246 -2.168 1.958
H -2.681 -1.497 -1.486
C -0.861 -0.538 -0.949
H -2.648 -0.871 0.165
H 1.227 -0.923 -3.426
H -2.104 1.684 1.782
C 1.941 -0.226 -1.507
C -2.064 -1.393 -0.593
H 0.390 2.169 -1.033
H -1.550 1.700 0.135
C 1.231 1.919 -0.382
N -0.621 0.298 1.344
H -2.515 -3.344 0.205
C 0.103 -0.349 0.245
C -1.205 1.618 1.164
C 1.120 2.671 0.946
C 1.383 0.398 -0.220
H 2.741 0.402 -1.905
C -0.702 -2.613 1.125
H -1.125 -3.300 -0.870
H -0.773 3.706 1.094
C 0.854 -0.397 -2.548
C 0.497 -1.737 0.774
O -0.203 -1.183 -2.033
C -1.636 -2.760 -0.070
H -0.258 2.939 2.576
H 1.546 3.670 0.838
H 2.124 2.272 -0.902
H -0.349 -3.593 1.451
C -0.302 2.805 1.493
H 1.748 2.156 1.677
H 0.466 0.577 -2.873
H -1.201 0.441 -1.308
H -0.064 0.260 2.188
H 2.129 0.252 0.571
H 1.135 -1.595 1.652
H 2.374 -1.205 -1.300
H 1.100 -2.248 0.023
SMILES: C1CC[C@@H]2CCO[C@H]3CCCC[C@@]23NC1

12
C2H6O3S
H 0.224 1.565 1.804
H 0.583 2.319 0.223
O -1.552 -0.259 0.910
C -0.304 -1.698 -0.873
H 0.430 -1.578 -1.662
H 0.067 -2.329 -0.072
O 0.766 0.248 0.289
O -1.057 0.767 -1.268
C 0.863 1.539 0.926
S -0.688 -0.120 -0.215
H 1.904 1.638 1.210
H -1.236 -2.091 -1.271
SMILES: COS(C)(=O)=O